**Electron affinities of radicals (calculated, isolated molecules, 298.15 K, machine-learned potential, ±0.5 kcal/mol)**

radical: anion; electron affinity (kcal/mol)
- COCC1CCC=CC1C[O]: COCC1CCC=CC1C[O-]; 49.3
- CCc1cncc([N]C(C)=O)c1: CCc1cncc([N-]C(C)=O)c1; 66.6
- [CH2]C(=O)Nc1cncc(CC)c1: [CH2-]C(=O)Nc1cncc(CC)c1; 48.1
- [NH]CC1CCCC(Cl)C1: [NH-]CC1CCCC(Cl)C1; 23.0